Conformers of C#C[C@H]1C[C@](C)(Cc2cc(C)ccc2CC)N[C@H](N)[C@H](N)[C@H]1CC, computed (isolated molecules, atoms numbered as in the SMILES, hydrogens last, machine-learned potential, ±0.4 kJ/mol)

conformer,shape,ΔE (kJ/mol)
1,C4-C5-C7-C8 -170°; C5-C7-C8-C9 -82°; C13-C14-C15-C16 -92°; N17-C18-N19-H47 164°; C18-C20-N21-H50 57°; hydrogen bond N17-H···N21 2.28 Å,0.00
2,C4-C5-C7-C8 -57°; C5-C7-C8-C9 -78°; C13-C14-C15-C16 -94°; N17-C18-N19-H47 -82°; C18-C20-N21-H50 -180°,2.28
3,C4-C5-C7-C8 59°; C5-C7-C8-C9 -85°; C13-C14-C15-C16 -90°; N17-C18-N19-H47 -82°; C18-C20-N21-H50 -178°,5.71
4,C4-C5-C7-C8 64°; C5-C7-C8-C9 80°; C13-C14-C15-C16 92°; N17-C18-N19-H47 64°; C18-C20-N21-H50 -38°,6.73
5,C4-C5-C7-C8 -176°; C5-C7-C8-C9 -84°; C13-C14-C15-C16 9°; N17-C18-N19-H47 151°; C18-C20-N21-H50 179°; hydrogen bond N19-H···N21 2.23 Å,15.38